# Vibrations, calculated (isolated molecules, harmonic)

## Cc1ccc2ncnc(N(C=O)C(=O)[C@H](C)Oc3nn[nH]n3)c2c1, C14H13N7O3

Frequencies (harmonic, cm-1): 18, 27, 37, 56, 61, 77, 84, 88, 115, 146, 158, 180, 205, 228, 235, 241, 264, 278, 304, 335, 363, 377, 401, 415, 440, 455, 509, 528, 537, 552, 589, 590, 631, 690, 719, 726, 736, 758, 765, 770, 774, 817, 846, 866, 895, 909, 936, 973, 982, 997, 1024, 1030, 1042, 1048, 1054, 1068, 1087, 1114, 1134, 1169, 1172, 1176, 1187, 1208, 1249, 1260, 1276, 1282, 1305, 1325, 1345, 1380, 1381, 1403, 1409, 1415, 1421, 1423, 1454, 1468, 1491, 1502, 1504, 1506, 1512, 1536, 1596, 1607, 1617, 1677, 1769, 1789, 3040, 3058, 3085, 3099, 3105, 3136, 3148, 3154, 3176, 3196, 3208, 3213, 3662
Zero-point energy: 726 kJ/mol
Entropy at 298.15 K (vibrations below 60 cm^-1 counted as 60): 626.3 J/(mol K)
Rotational constants (GHz): 0.323, 0.224, 0.176

## COC(=O)/C=C/C(=O)OC[Si](C)(C)C, C9H16O4Si

Frequencies (harmonic, cm-1): 22, 22, 34, 64, 87, 100, 121, 144, 151, 154, 161, 172, 176, 209, 211, 217, 235, 239, 270, 334, 336, 414, 533, 603, 652, 656, 678, 681, 698, 710, 716, 763, 783, 789, 827, 867, 879, 885, 912, 918, 978, 1012, 1019, 1051, 1182, 1186, 1219, 1244, 1288, 1290, 1293, 1298, 1305, 1338, 1353, 1454, 1455, 1458, 1461, 1470, 1471, 1477, 1478, 1496, 1507, 1711, 1773, 1784, 3029, 3029, 3030, 3058, 3067, 3109, 3110, 3112, 3115, 3115, 3121, 3124, 3150, 3185, 3212, 3215
Zero-point energy: 630 kJ/mol
Entropy at 298.15 K (vibrations below 60 cm^-1 counted as 60): 580.3 J/(mol K)
Rotational constants (GHz): 1.632, 0.198, 0.195